# Bond strengths of C#CCNC(=O)CC#C, calculated (isolated molecules, 298.15 K, from a machine-learned potential, ±2 kJ/mol)

bond: radicals formed, bond dissociation enthalpy (kJ/mol)
- C-C: [C]#C + C#CCC(=O)N[CH2], 485.5
- C-N: C#C[CH2] + C#CCC([NH])=O, 356.6
- C-N: C#CC[NH] + C#CC[C]=O, 416.7
- C-C: C#CCN[C]=O + C#C[CH2], 324.6
- C-C: C#CCNC([CH2])=O + [C]#C, 510.7
- C-H: [C]#CCNC(=O)CC#C + [H], 559.8
- C-H: C#C[CH]NC(=O)CC#C + [H], 344.2
- N-H: C#CC[N]C(=O)CC#C + [H], 464.1
- C-H: C#C[CH]C(=O)NCC#C + [H], 363.2
- C-H: [C]#CCC(=O)NCC#C + [H], 559.2